Computed reaction energies (gas phase, 298.15 K, ±3 kJ/mol):

{"reaction": "CCOc1c[nH]c(C(=O)OC)c1 + chlorine, ClCl -> CCOc1c[nH]c(C(=O)OC)c1Cl + hydrogen chloride, Cl", "type": "chlorination of the aromatic ring", "heat_of_reaction_kj_per_mol": -104.3, "delta_g_kj_per_mol": -102.1}